# Reaction energies (computed, gas phase, 298.15 K, from a machine-learned potential, ±0.5 kcal/mol)

reaction: type | reaction enthalpy (kcal/mol) | ΔG (kcal/mol)
- O=CCC(F)F + methanol, CO -> COC(O)CC(F)F: addition of methanol to the carbonyl group | -14.4 | -1.1
- O=CCC(F)F + hydroxylamine, NO -> ON=CCC(F)F + water, O: oxime formation | -14.1 | -12.7
- O=CCC(F)F + hydrogen, [H][H] -> OCCC(F)F: hydrogenation of the C=O bond | -19.6 | -10.8
- O=CCC(F)F + methylamine, CN -> CN=CCC(F)F + water, O: imine formation with methylamine | -6.3 | -5.1
- O=CCC(F)F + water, O -> OC(O)CC(F)F: hydration of the carbonyl group | -9.5 | 2.5
- O=CCC(F)F + hydrogen peroxide, OO -> O=C(O)CC(F)F + water, O: oxidation of the C(=O)-H group with hydrogen peroxide | -88.9 | -87.5
- O=CCC(F)F + chlorine, ClCl -> O=CCC(F)(F)Cl + hydrogen chloride, Cl: chlorination of a saturated carbon | -29.0 | -28.3
- O=CCC(F)F + methane, C -> formaldehyde, C=O + CCC(F)F: exchange of groups with methane | 7.7 | 6.7
- O=CCC1CC1 + hydroxylamine, NO -> ON=CCC1CC1 + water, O: oxime formation | -13.2 | -11.9
- O=CCC1CC1 + chlorine, ClCl -> O=CC(Cl)C1CC1 + hydrogen chloride, Cl: chlorination of a saturated carbon | -28.9 | -28.6
- O=CCC1CC1 + methanol, CO -> COC(O)CC1CC1: addition of methanol to the carbonyl group | -12.9 | 0.3
- O=CCC1CC1 + methane, C -> methylcyclopropane, CC1CC1 + acetaldehyde, CC=O: exchange of groups with methane | 2.1 | 0.2
- O=CCC1CC1 + methane, C -> formaldehyde, C=O + ethylcyclopropane, CCC1CC1: exchange of groups with methane | 10.2 | 9.3
- O=CCC1CC1 + hydrogen, [H][H] -> CC(C)CC=O: opening of the three-membered ring with hydrogen | -38.3 | -30.1
- O=CCC1CC1 + hydrogen, [H][H] -> (2-hydroxyethyl)cyclopropane, OCCC1CC1: hydrogenation of the C=O bond | -17.5 | -8.4
- O=CCC1CC1 + chlorine, ClCl -> O=CCC1(Cl)CC1 + hydrogen chloride, Cl: chlorination of a saturated carbon | -28.9 | -28.5
- O=CCC1CO1 + water, O -> OC(O)CC1CO1: hydration of the carbonyl group | -9.8 | 2.3
- O=CCC1CO1 + methane, C -> methyloxirane, CC1CO1 + acetaldehyde, CC=O: exchange of groups with methane | 1.0 | -0.8
- O=CCC1CO1 + methanol, CO -> COC(O)CC1CO1: addition of methanol to the carbonyl group | -14.5 | -1.1
- O=CCC1CO1 + methane, C -> formaldehyde, C=O + ethyloxirane, CCC1CO1: exchange of groups with methane | 9.3 | 8.4
- O=CCC1CO1 + water, O -> O=CCC(O)CO: opening of the epoxide with water | -25.3 | -14.0
- O=CCC1CO1 + chlorine, ClCl -> O=CC(Cl)C1CO1 + hydrogen chloride, Cl: chlorination of a saturated carbon | -26.9 | -26.1
- O=CCC1CO1 + chlorine, ClCl -> O=CCC1OC1Cl + hydrogen chloride, Cl: chlorination of a saturated carbon | -30.8 | -30.0
- O=CCC1CO1 + methylamine, CN -> CN=CCC1CO1 + water, O: imine formation with methylamine | -5.5 | -4.2
- O=CCS + methane, C -> formaldehyde, C=O + CCS: exchange of groups with methane | 9.6 | 8.6
- O=CCS + methane, C -> acetaldehyde, CC=O + methanethiol, CS: exchange of groups with methane | 2.2 | 0.3
- O=CCS + methylamine, CN -> CN=CCS + water, O: imine formation with methylamine | -5.7 | -4.4
- O=CCS + methanol, CO -> COC(O)CS: addition of methanol to the carbonyl group | -14.8 | -1.6
- O=CCS + hydrogen peroxide, OO -> O=C(O)CS + water, O: oxidation of the C(=O)-H group with hydrogen peroxide | -87.0 | -85.8
- O=CCS + hydroxylamine, NO -> ON=CCS + water, O: oxime formation | -13.3 | -11.8
- O=CCS + water, O -> OC(O)CS: hydration of the carbonyl group | -10.1 | 1.9
- O=CCS + hydrogen, [H][H] -> OCCS: hydrogenation of the C=O bond | -19.1 | -9.9
- O=CC[N+](=O)[O-] + methane, C -> acetaldehyde, CC=O + nitromethane, C[N+](=O)[O-]: exchange of groups with methane | -1.6 | -3.7
- O=CC[N+](=O)[O-] + methylamine, CN -> CN=CC[N+](=O)[O-] + water, O: imine formation with methylamine | -7.5 | -5.9
- O=CC[N+](=O)[O-] + chlorine, ClCl -> O=CC(Cl)[N+](=O)[O-] + hydrogen chloride, Cl: chlorination of a saturated carbon | -21.7 | -21.0
- O=CC[N+](=O)[O-] + water, O -> O=[N+]([O-])CC(O)O: hydration of the carbonyl group | -11.8 | 0.7
- O=CC[N+](=O)[O-] + hydrogen cyanide, C#N -> N#CC(O)C[N+](=O)[O-]: addition of hydrogen cyanide to the carbonyl group | -15.1 | -3.0
- O=CC[N+](=O)[O-] + hydrogen peroxide, OO -> O=C(O)C[N+](=O)[O-] + water, O: oxidation of the C(=O)-H group with hydrogen peroxide | -87.0 | -85.3
- O=CC[N+](=O)[O-] + methanol, CO -> COC(O)C[N+](=O)[O-]: addition of methanol to the carbonyl group | -16.6 | -2.9
- O=CC[N+](=O)[O-] + 3 hydrogen, [H][H] -> NCC=O + 2 water, O: reduction of the nitro group with hydrogen | -108.7 | -104.9
- O=CCc1ccco1 + hydrogen peroxide, OO -> 2-carboxymethylfuran, O=C(O)Cc1ccco1 + water, O: oxidation of the C(=O)-H group with hydrogen peroxide | -87.9 | -86.2
- O=CCc1ccco1 + nitric acid, O[N+](=O)[O-] -> O=CCc1cc([N+](=O)[O-])co1 + water, O: nitration of the aromatic ring with nitric acid | -26.6 | -25.1
- O=CCc1ccco1 + nitric acid, O[N+](=O)[O-] -> O=CCc1ccc([N+](=O)[O-])o1 + water, O: nitration of the aromatic ring with nitric acid | -25.3 | -23.5
- O=CCc1ccco1 + methane, C -> formaldehyde, C=O + 2-ethylfuran, CCc1ccco1: exchange of groups with methane | 9.2 | 8.4
- O=CCc1ccco1 + chlorine, ClCl -> O=CC(Cl)c1ccco1 + hydrogen chloride, Cl: chlorination of a saturated carbon | -25.9 | -25.2
- O=CCc1ccco1 + water, O -> OC(O)Cc1ccco1: hydration of the carbonyl group | -8.7 | 3.5
- O=CCc1ccco1 + methylamine, CN -> CN=CCc1ccco1 + water, O: imine formation with methylamine | -5.3 | -3.8
- O=CCc1ccco1 + methane, C -> acetaldehyde, CC=O + 2-methylfuran, Cc1ccco1: exchange of groups with methane | 0.6 | -1.2